Conformers of C1C[C@@H]2NCN[C@@H]3CCS[C@]23C1, calculated (isolated molecules, atoms numbered as in the SMILES, hydrogens last, ±0.4 kJ/mol)

conformer: shape, relative energy (kJ/mol)
1: C2 on C3 equatorial; C8 on C7 equatorial; S10 on C11 axial; C12 on C11 equatorial, 0.0
2: C2 on C3 equatorial; C8 on C7 equatorial; S10 on C11 axial; C12 on C11 equatorial, 13.1
3: C2 on C3 equatorial; C8 on C7 equatorial; S10 on C11 axial; C12 on C11 equatorial, 27.9